**Conformers, calculated (gas phase, atoms numbered as in the SMILES, hydrogens last, machine-learned potential, ±0.1 kcal/mol)**

Cc1cc(C(=O)O)c2ncccc2c1:

conformer,shape,relative energy (kcal/mol)
1,C3-C4-C5-O6 -1°; C4-C5-O7-H19 1°; hydrogen bond O7-H···N9 1.71 Å,0.00
2,C3-C4-C5-O6 42°; C4-C5-O7-H19 179°,7.59

O=S(=O)(N[C@H]1CCCCN1)c1ccn[nH]1:

conformer,shape,relative energy (kcal/mol)
1,O1-S2-N4-C5 -161°; S2-N4-C5-C6 152°; O1-S2-C11-C12 23°; N4 on C5 equatorial; hydrogen bond N15-H···N10 1.99 Å,0.00
2,O1-S2-N4-C5 158°; S2-N4-C5-C6 159°; O1-S2-C11-C12 -156°; N4 on C5 equatorial,0.50
3,O1-S2-N4-C5 48°; S2-N4-C5-C6 96°; O1-S2-C11-C12 169°; N4 on C5 equatorial,0.82
4,O1-S2-N4-C5 154°; S2-N4-C5-C6 67°; O1-S2-C11-C12 55°; N4 on C5 equatorial,3.01
5,O1-S2-N4-C5 155°; S2-N4-C5-C6 69°; O1-S2-C11-C12 -116°; N4 on C5 equatorial,3.68

Cc1ncncc1/C=N/c1ncnc2cnc3c(c12)CNCC3:

conformer,shape,relative energy (kcal/mol)
1,C6-C7-C8-N9 -1°; C8-N9-C10-N11 -38°,0.00
2,C6-C7-C8-N9 174°; C8-N9-C10-N11 -39°,0.18
3,C6-C7-C8-N9 172°; C8-N9-C10-N11 -41°,0.21
4,C6-C7-C8-N9 -5°; C8-N9-C10-N11 -42°,0.34